**Deprotonation enthalpies, computed (gas phase, 298.15 K, from a machine-learned potential, ±0.02 eV)**

CC(C)NC(=O)NS:

ion formed	atom	deprotonation enthalpy (eV)
CC(C)NC(=O)N[S-]	S	14.648
CC(C)NC(=O)[N-]S	N	15.207
CC(C)[N-]C(=O)NS	N	15.437

CC(=O)Nc1cncc(N)c1:

ion formed	atom	deprotonation enthalpy (eV)
CC(=O)[N-]c1cncc(N)c1	N	14.959
CC(=O)Nc1cncc([NH-])c1	N	15.413
[CH2-]C(=O)Nc1cncc(N)c1	C	15.790

COC1COC(=O)C1C(=O)O:

ion formed	atom	deprotonation enthalpy (eV)
COC1COC(=O)[C-]1C(=O)O	C	14.150
COC1COC(=O)C1C(=O)[O-]	O	14.355

CC1=CC1CN:

ion formed	atom	deprotonation enthalpy (eV)
CC1=CC1C[NH-]	N	17.247